Relaxed molecules, calculated positions (Å). Atoms in the order of the SMILES, hydrogens last

## COCSC(=O)CCC#N

Bonds of each atom but hydrogen, with their lengths:
C1: O2 1.420, H11 1.091, H12 1.085, H13 1.092
O2: C1 1.420, C3 1.386
C3: O2 1.386, S4 1.829, H14 1.085, H15 1.092
S4: C3 1.829, C5 1.768
C5: S4 1.768, O6 1.207, C7 1.517
O6: C5 1.207
C7: C5 1.517, C8 1.528, H16 1.089, H17 1.092
C8: C7 1.528, C9 1.464, H18 1.088, H19 1.087
C9: C8 1.464, N10 1.157
N10: C9 1.157

Double bond: C5=O6
Triple bond: C9#N10

atom x y z
C1 0.155 0.355 -2.593
O2 -0.244 -0.990 -2.813
C3 -1.019 -1.510 -1.788
S4 -0.080 -1.844 -0.254
C5 -0.514 -0.421 0.701
O6 -1.265 0.450 0.334
C7 0.148 -0.391 2.066
C8 0.499 1.042 2.464
C9 1.506 1.607 1.564
N10 2.302 2.019 0.833
H11 -0.712 0.991 -2.411
H12 0.670 0.673 -3.493
H13 0.836 0.430 -1.743
H14 -1.396 -2.471 -2.121
H15 -1.836 -0.846 -1.498
H16 1.028 -1.032 2.074
H17 -0.570 -0.797 2.781
H18 -0.391 1.666 2.417
H19 0.885 1.069 3.480

## Fc1ccnc(Br)n1

Bonds of each atom but hydrogen, with their lengths:
F1: C2 1.322
C2: F1 1.322, C3 1.387, N8 1.309
C3: C2 1.387, C4 1.381, H9 1.078
C4: C3 1.381, N5 1.342, H10 1.081
N5: C4 1.342, C6 1.318
C6: N5 1.318, Br7 1.882, N8 1.330
Br7: C6 1.882
N8: C2 1.309, C6 1.330

Aromatic bonds: C2:C3, C2:N8, C3:C4, C4:N5, N5:C6, C6:N8

atom x y z
F1 -2.010 -1.553 0.142
C2 -0.928 -0.796 0.088
C3 -1.047 0.526 -0.316
C4 0.139 1.233 -0.334
N5 1.318 0.690 0.007
C6 1.265 -0.578 0.363
Br7 2.899 -1.380 0.840
N8 0.198 -1.370 0.429
H9 -1.997 0.956 -0.590
H10 0.164 2.272 -0.630